Calculated bonds broken and formed (gas phase, 298.15 K, bond dissociation enthalpies in kcal/mol, ±0.5 kcal/mol)

CC(Cl)CC(N)=O + OO → NO + CC(Cl)CC(=O)O
Broken: N-C in CC(Cl)CC(N)=O 99.2, O-O in OO 50.1
Formed: N-O in NO 63.6, C-O in CC(Cl)CC(=O)O 109.6
ΔH = 149.3 - 173.2 = -23.9 kcal/mol

CSCC=N + BrBr → CSCBr + N=CBr
Broken: C-C in CSCC=N 82.3, Br-Br in BrBr 46.0
Formed: C-Br in CSCBr 62.6, C-Br in N=CBr 71.3
ΔH = 128.3 - 133.9 = -5.6 kcal/mol

COC(C)CO + CCl → CCO + COC(C)Cl
Broken: C-C in COC(C)CO 84.3, C-Cl in CCl 83.6
Formed: C-C in CCO 87.0, C-Cl in COC(C)Cl 84.8
ΔH = 167.9 - 171.8 = -3.9 kcal/mol

CC(=C=O)C1CCC1 + Cl → CCl + O=C=CC1CCC1
Broken: C-C in CC(=C=O)C1CCC1 89.0, Cl-H in Cl 103.0
Formed: C-Cl in CCl 83.6, C-H in O=C=CC1CCC1 100.9
ΔH = 192.0 - 184.5 = 7.5 kcal/mol